## Computed heats of reaction (isolated molecules, 298.15 K, machine-learned potential, ±4 kJ/mol)

| reaction | heat of reaction (kJ/mol) |
| --- | --- |
| CC(C)CC(C(=O)NCN(C)C)N(C)C + methane (C) -> ethane (CC) + CCCC(C(=O)NCN(C)C)N(C)C | 18.6 |
| CC(C)CC(N)C(=O)NCc1ccccc1 + nitric acid (O[N+](=O)[O-]) -> CC(C)CC(N)C(=O)NCc1ccccc1[N+](=O)[O-] + water (O) | -120.3 |